Geometry, calculated (isolated molecules, Å, at the energy minimum)

C=C[C@@H](OC(=O)Cc1cccs1)C(=O)O, C10H10O4S

25
C10H10O4S
C -1.49 0.89 2.35
C -2.20 1.25 1.29
C -1.92 0.79 -0.11
O -0.84 -0.13 -0.10
C -0.31 -0.40 -1.31
O -0.71 0.09 -2.33
C 0.83 -1.38 -1.19
C 1.98 -0.83 -0.41
C 3.04 -0.11 -0.89
C 3.95 0.29 0.13
C 3.56 -0.13 1.37
S 2.09 -1.01 1.30
C -3.19 0.20 -0.71
O -4.14 0.87 -0.99
O -3.14 -1.14 -0.83
H -0.64 0.23 2.27
H -1.75 1.27 3.33
H -3.05 1.91 1.37
H -1.68 1.65 -0.75
H 0.44 -2.29 -0.72
H 1.15 -1.62 -2.20
H 3.16 0.11 -1.94
H 4.84 0.86 -0.05
H 4.05 0.03 2.31
H -3.99 -1.40 -1.20

Rotational constants (GHz): 1.087, 0.317, 0.275

C=C[C@@H](OC(=O)Cc1ccncc1)B(O)O, C10H12BNO4

28
C10H12BNO4
C -1.50 -1.20 -1.06
C -2.28 -0.12 -1.02
C -2.01 1.14 -0.26
O -0.92 0.96 0.67
C 0.28 1.27 0.19
O 0.46 1.73 -0.91
C 1.38 0.93 1.16
C 1.65 -0.56 1.11
C 2.49 -1.10 0.14
C 2.65 -2.47 0.08
N 2.04 -3.33 0.91
C 1.24 -2.80 1.83
C 1.01 -1.44 1.97
B -1.77 2.42 -1.21
O -1.71 3.63 -0.58
O -1.89 2.39 -2.57
H -1.78 -2.05 -1.66
H -0.58 -1.26 -0.50
H -3.21 -0.10 -1.59
H -2.87 1.36 0.38
H 1.07 1.22 2.17
H 2.27 1.49 0.87
H 3.01 -0.46 -0.56
H 3.30 -2.91 -0.66
H 0.75 -3.51 2.49
H 0.33 -1.08 2.73
H -1.59 4.35 -1.20
H -1.82 1.50 -2.92

Rotational constants (GHz): 1.145, 0.313, 0.291

C=C[C@@H](OC(=O)Cc1ccncc1)C1CCC1, C14H17NO2

34
C14H17NO2
C -0.08 -3.82 0.36
C 0.17 -3.02 1.40
C 0.64 -1.60 1.32
O 0.81 -1.25 -0.06
C 1.91 -0.54 -0.38
O 2.80 -0.26 0.37
C 1.83 -0.09 -1.83
C 0.83 1.03 -1.93
C 1.20 2.36 -1.72
C 0.23 3.35 -1.75
N -1.07 3.11 -1.97
C -1.42 1.84 -2.18
C -0.52 0.78 -2.17
C -0.37 -0.66 1.95
C -0.17 0.87 1.84
C -1.70 1.01 1.68
C -1.75 -0.49 1.29
H 0.07 -3.48 -0.66
H -0.43 -4.82 0.51
H 0.01 -3.38 2.41
H 1.60 -1.50 1.82
H 2.82 0.25 -2.12
H 1.53 -0.93 -2.45
H 2.24 2.61 -1.52
H 0.50 4.38 -1.58
H -2.47 1.66 -2.36
H -0.87 -0.23 -2.34
H -0.48 -0.94 3.00
H 0.31 1.38 2.68
H 0.34 1.14 0.92
H -2.06 1.73 0.95
H -2.19 1.19 2.63
H -1.68 -0.62 0.21
H -2.57 -1.09 1.67

Rotational constants (GHz): 0.716, 0.373, 0.316